Conformers, computed (isolated molecules, atoms numbered as in the SMILES, hydrogens last, from a machine-learned potential, ±0.1 kcal/mol)

COC/C=C\C=N/c1ccc(Cl)cc1

{"conformer": "1", "shape": "C1-O2-C3-C4 -179°; O2-C3-C4-C5 -156°; C4-C5-C6-N7 -180°; C6-N7-C8-C9 -69°", "relative_energy_kcal_per_mol": 0.00}
{"conformer": "2", "shape": "C1-O2-C3-C4 176°; O2-C3-C4-C5 143°; C4-C5-C6-N7 176°; C6-N7-C8-C9 -104°", "relative_energy_kcal_per_mol": 0.09}
{"conformer": "3", "shape": "C1-O2-C3-C4 73°; O2-C3-C4-C5 -122°; C4-C5-C6-N7 -180°; C6-N7-C8-C9 90°", "relative_energy_kcal_per_mol": 0.12}
{"conformer": "4", "shape": "C1-O2-C3-C4 -180°; O2-C3-C4-C5 -2°; C4-C5-C6-N7 179°; C6-N7-C8-C9 89°", "relative_energy_kcal_per_mol": 0.26}

COC/C=C\C=N\c1ccc(Cl)cc1

{"conformer": "1", "shape": "C1-O2-C3-C4 177°; O2-C3-C4-C5 138°; C4-C5-C6-N7 178°; C6-N7-C8-C9 140°", "relative_energy_kcal_per_mol": 0.00}
{"conformer": "2", "shape": "C1-O2-C3-C4 -74°; O2-C3-C4-C5 -21°; C4-C5-C6-N7 179°; C6-N7-C8-C9 -40°", "relative_energy_kcal_per_mol": 0.15}
{"conformer": "3", "shape": "C1-O2-C3-C4 73°; O2-C3-C4-C5 22°; C4-C5-C6-N7 -177°; C6-N7-C8-C9 -40°", "relative_energy_kcal_per_mol": 0.21}
{"conformer": "4", "shape": "C1-O2-C3-C4 -69°; O2-C3-C4-C5 -50°; C4-C5-C6-N7 176°; C6-N7-C8-C9 38°", "relative_energy_kcal_per_mol": 0.29}

C[Si](C)(C)/C=C/OCC=O

{"conformer": "1", "shape": "C1-Si2-C5-C6 -121°; C5-C6-O7-C8 0°; C6-O7-C8-C9 71°; O7-C8-C9-O10 -166°", "relative_energy_kcal_per_mol": 0.00}
{"conformer": "2", "shape": "C1-Si2-C5-C6 -1°; C5-C6-O7-C8 0°; C6-O7-C8-C9 179°; O7-C8-C9-O10 -179°", "relative_energy_kcal_per_mol": 0.23}
{"conformer": "3", "shape": "C1-Si2-C5-C6 58°; C5-C6-O7-C8 0°; C6-O7-C8-C9 -71°; O7-C8-C9-O10 167°", "relative_energy_kcal_per_mol": 1.37}
{"conformer": "4", "shape": "C1-Si2-C5-C6 60°; C5-C6-O7-C8 -1°; C6-O7-C8-C9 77°; O7-C8-C9-O10 1°", "relative_energy_kcal_per_mol": 2.96}

CO/N=C/C=C/[S@@](C)=O

{"conformer": "1", "shape": "C1-O2-N3-C4 179°; N3-C4-C5-C6 -179°; C5-C6-S7-C8 -118°", "relative_energy_kcal_per_mol": 0.00}
{"conformer": "2", "shape": "C1-O2-N3-C4 -180°; N3-C4-C5-C6 179°; C5-C6-S7-C8 119°", "relative_energy_kcal_per_mol": 1.41}
{"conformer": "3", "shape": "C1-O2-N3-C4 179°; N3-C4-C5-C6 -10°; C5-C6-S7-C8 -118°", "relative_energy_kcal_per_mol": 2.01}